Molecules relaxed and distorted: computed positions (Å); atoms in the order of the SMILES, hydrogens last

# C=C(C)COS(=O)(=O)c1ccccc1

0.170 eV higher:
26
positions
C 0.507 2.211 1.472
C 0.554 0.906 1.746
C 1.734 0.039 1.433
C -0.604 0.251 2.435
O -1.089 -0.918 1.722
S -2.048 -0.715 0.479
O -2.765 -1.935 0.376
O -2.715 0.537 0.611
C -0.931 -0.621 -0.875
C -0.340 -1.796 -1.334
C 0.562 -1.729 -2.386
C 0.859 -0.500 -2.972
C 0.251 0.663 -2.513
C -0.651 0.608 -1.456
H 1.349 2.716 1.018
H -0.374 2.798 1.694
H 1.459 -0.746 0.728
H 2.101 -0.454 2.334
H 2.542 0.625 1.001
H -0.301 -0.162 3.396
H -1.430 0.943 2.575
H -0.598 -2.740 -0.876
H 1.028 -2.633 -2.752
H 1.561 -0.452 -3.793
H 0.475 1.612 -2.979
H -1.185 1.586 -1.045

Relaxed:
26
positions
C 0.507 2.211 1.472
C 0.554 0.906 1.746
C 1.734 0.039 1.433
C -0.604 0.251 2.435
O -1.089 -0.918 1.722
S -2.048 -0.715 0.479
O -2.765 -1.935 0.376
O -2.715 0.537 0.611
C -0.931 -0.621 -0.875
C -0.340 -1.796 -1.334
C 0.562 -1.729 -2.386
C 0.859 -0.500 -2.972
C 0.251 0.663 -2.513
C -0.651 0.608 -1.456
H 1.349 2.716 1.018
H -0.374 2.798 1.694
H 1.459 -0.746 0.728
H 2.101 -0.454 2.334
H 2.542 0.625 1.001
H -0.301 -0.162 3.396
H -1.430 0.943 2.575
H -0.598 -2.740 -0.876
H 1.028 -2.633 -2.752
H 1.561 -0.452 -3.793
H 0.475 1.612 -2.979
H -1.136 1.497 -1.082

# CC#C/C=C/C=C/C=C/P(C)C

0.874 eV higher:
27
positions
C -6.680 -2.423 -1.401
C -5.367 -2.214 -0.802
C -4.166 -2.021 -0.261
C -3.002 -1.862 0.295
C -2.077 -0.983 -0.143
C -0.790 -0.820 0.483
C 0.146 0.049 0.048
C 1.440 0.204 0.675
C 2.384 1.066 0.253
P 3.991 1.211 1.073
C 5.079 1.105 -0.406
C 4.036 3.036 1.307
H -6.909 -1.631 -2.112
H -6.715 -3.374 -1.930
H -7.455 -2.430 -0.637
H -2.779 -2.478 1.159
H -2.300 -0.367 -1.006
H -0.574 -1.439 1.348
H -0.066 0.668 -0.818
H 1.648 -0.422 1.537
H 2.173 1.693 -0.612
H 5.065 0.089 -0.795
H 4.765 1.792 -1.193
H 6.103 1.344 -0.118
H 3.337 3.320 2.092
H 3.781 3.571 0.391
H 5.038 3.330 1.621

Relaxed:
27
positions
C -6.680 -2.423 -1.401
C -5.367 -2.214 -0.802
C -4.275 -2.038 -0.310
C -3.002 -1.862 0.295
C -2.077 -0.983 -0.143
C -0.790 -0.820 0.483
C 0.146 0.049 0.048
C 1.440 0.204 0.675
C 2.384 1.066 0.253
P 3.991 1.211 1.073
C 5.079 1.105 -0.406
C 4.036 3.036 1.307
H -6.909 -1.631 -2.112
H -6.715 -3.374 -1.930
H -7.455 -2.430 -0.637
H -2.779 -2.478 1.159
H -2.300 -0.367 -1.006
H -0.574 -1.439 1.348
H -0.066 0.668 -0.818
H 1.648 -0.422 1.537
H 2.173 1.693 -0.612
H 5.065 0.089 -0.795
H 4.765 1.792 -1.193
H 6.103 1.344 -0.118
H 3.337 3.320 2.092
H 3.781 3.571 0.391
H 5.038 3.330 1.621